# Electron affinities of radicals, calculated (gas phase, 298.15 K, ±0.02 eV)

radical,anion,electron affinity (eV)
[O]CCCC=CC1CC1,[O-]CCCC=CC1CC1,2.042
[CH2]C(=O)NC1CNCCC1(C)C(N)NO,[CH2-]C(=O)NC1CNCCC1(C)C(N)NO,2.121
CC(=O)NC1CNCCC1(C)C([NH])NO,CC(=O)NC1CNCCC1(C)C([NH-])NO,1.978
CC(=O)NC1CNCCC1(C)C(N)[N]O,CC(=O)NC1CNCCC1(C)C(N)[N-]O,1.170
CC(=O)NC1CNCCC1(C)C(N)N[O],CC(=O)NC1CNCCC1(C)C(N)N[O-],1.689
C[N]C(=O)OCCN,C[N-]C(=O)OCCN,2.732
CNC(=O)OCC[NH],CNC(=O)OCC[NH-],0.969
[CH2]C(=O)Nc1ccc(N)c2nn[nH]c12,[CH2-]C(=O)Nc1ccc(N)c2nn[nH]c12,2.433
CC(=O)[N]c1ccc(N)c2nn[nH]c12,CC(=O)[N-]c1ccc(N)c2nn[nH]c12,2.755
CC(=O)Nc1ccc([NH])c2nn[nH]c12,CC(=O)Nc1ccc([NH-])c2nn[nH]c12,2.018
CC(=O)Nc1ccc(N)c2c1[N]N=N2,CC(=O)Nc1ccc(N)c2nn[n-]c12,3.204
O=CC1=C[N]C(C(=O)O)=N1,O=Cc1c[n-]c(C(=O)O)n1,4.224
[O]C(=O)c1nc(C=O)c[nH]1,O=Cc1c[nH]c(C(=O)[O-])n1,4.279
[CH2]C(=O)c1coc(C(=O)OC)n1,[CH2-]C(=O)c1coc(C(=O)OC)n1,2.270
CC(C)CC(C)([O])C#N,CC(C)CC(C)([O-])C#N,2.881
CN=NC[S],CN=NC[S-],2.289